Calculated bond lengths and angles (isolated molecules, atoms numbered as in the SMILES, hydrogens last):

**Fc1ccc([C@@H]2CCC=C2[SiH3])cc1**

bond: length (Å)
- F1-C2: 1.345
- C2:C3: 1.384
- C3:C4: 1.389
- C4:C5: 1.397
- C5-C6: 1.513
- C6-C7: 1.552
- C7-C8: 1.538
- C8-C9: 1.504
- C9=C10: 1.341
- C10-Si11: 1.853
- C5:C12: 1.393
- C12:C13: 1.392
- C13:C2: 1.381
- C10-C6: 1.522

angle: value (degrees)
- F1-C2-C3: 118.8
- F1-C2-C13: 119.0
- C3-C2-C13: 122.2
- C2-C3-C4: 118.5
- C3-C4-C5: 121.2
- C4-C5-C6: 120.9
- C4-C5-C12: 118.4
- C6-C5-C12: 120.7
- C5-C6-C7: 113.4
- C5-C6-C10: 112.0
- C7-C6-C10: 103.2
- C6-C7-C8: 106.0
- C7-C8-C9: 102.9
- C8-C9-C10: 113.2

**CC(C)[C@@H](Br)CC[N+](=O)[O-]**

bond: length (Å)
- C1-C2: 1.523
- C2-C3: 1.522
- C2-C4: 1.525
- C4-Br5: 1.970
- C4-C6: 1.520
- C6-C7: 1.510
- C7-N8: 1.503
- N8=O9: 1.219
- N8-O10: 1.222

angle: value (degrees)
- C1-C2-C3: 111.0
- C1-C2-C4: 113.8
- C3-C2-C4: 111.8
- C2-C4-Br5: 111.3
- C2-C4-C6: 113.6
- Br5-C4-C6: 108.8
- C4-C6-C7: 114.5
- C6-C7-N8: 112.8
- C7-N8-O9: 116.3
- C7-N8-O10: 118.4
- O9-N8-O10: 125.2

**C=C(O)/C=C/OC(C)=O**

bond: length (Å)
- C1=C2: 1.340
- C2-O3: 1.365
- C2-C4: 1.453
- C4=C5: 1.333
- C5-O6: 1.377
- O6-C7: 1.365
- C7-C8: 1.496
- C7=O9: 1.198

angle: value (degrees)
- C1-C2-O3: 123.6
- C1-C2-C4: 123.1
- O3-C2-C4: 113.3
- C2-C4-C5: 122.4
- C4-C5-O6: 118.7
- C5-O6-C7: 117.0
- O6-C7-C8: 109.9
- O6-C7-O9: 123.7
- C8-C7-O9: 126.4

**CC(=O)[C@@]1(C=O)S[C@@]2(C(F)F)C[C@@H](NN)C[C@H]12**

bond: length (Å)
- C1-C2: 1.502
- C2=O3: 1.211
- C2-C4: 1.525
- C4-C5: 1.509
- C5=O6: 1.208
- C4-S7: 1.883
- S7-C8: 1.858
- C8-C9: 1.523
- C9-F10: 1.362
- C9-F11: 1.363
- C8-C12: 1.524
- C12-C13: 1.575
- C13-N14: 1.461
- N14-N15: 1.425
- C13-C16: 1.567
- C16-C17: 1.516
- C17-C4: 1.535
- C17-C8: 1.519

angle: value (degrees)
- C1-C2-O3: 122.6
- C1-C2-C4: 118.6
- O3-C2-C4: 118.8
- C2-C4-C5: 109.6
- C2-C4-S7: 110.0
- C2-C4-C17: 119.6
- C5-C4-S7: 109.9
- C5-C4-C17: 117.9
- S7-C4-C17: 87.1
- C4-C5-O6: 122.6
- C4-S7-C8: 76.4
- S7-C8-C9: 105.8
- S7-C8-C12: 132.0
- S7-C8-C17: 88.5

**CC(=O)[C@@]1(C=O)S[C@@]2(C(F)F)C[C@H](NN)C[C@H]12**

bond: length (Å)
- C1-C2: 1.504
- C2=O3: 1.207
- C2-C4: 1.527
- C4-C5: 1.521
- C5=O6: 1.206
- C4-S7: 1.855
- S7-C8: 1.848
- C8-C9: 1.523
- C9-F10: 1.360
- C9-F11: 1.359
- C8-C12: 1.525
- C12-C13: 1.579
- C13-N14: 1.458
- N14-N15: 1.424
- C13-C16: 1.569
- C16-C17: 1.516
- C17-C4: 1.543
- C17-C8: 1.519

angle: value (degrees)
- C1-C2-O3: 123.7
- C1-C2-C4: 115.8
- O3-C2-C4: 120.5
- C2-C4-C5: 106.2
- C2-C4-S7: 113.6
- C2-C4-C17: 115.8
- C5-C4-S7: 115.6
- C5-C4-C17: 117.3
- S7-C4-C17: 88.2
- C4-C5-O6: 121.2
- C4-S7-C8: 76.4
- S7-C8-C9: 109.8
- S7-C8-C12: 132.9
- S7-C8-C17: 89.1

**O=C(C[C@@H]1CS[C@@H]2CC[C@@H]2C1)[C@]12CCCC[C@H]1CNC2**

bond: length (Å)
- O1=C2: 1.214
- C2-C3: 1.515
- C3-C4: 1.521
- C4-C5: 1.537
- C5-S6: 1.810
- S6-C7: 1.809
- C7-C8: 1.543
- C8-C9: 1.547
- C9-C10: 1.547
- C10-C11: 1.516
- C2-C12: 1.522
- C12-C13: 1.533
- C13-C14: 1.524
- C14-C15: 1.525
- C15-C16: 1.526
- C16-C17: 1.526
- C17-C18: 1.535
- C18-N19: 1.478
- N19-C20: 1.466
- C11-C4: 1.535
- C17-C12: 1.535
- C10-C7: 1.555
- C20-C12: 1.543

angle: value (degrees)
- O1-C2-C3: 121.0
- O1-C2-C12: 121.6
- C3-C2-C12: 117.4
- C2-C3-C4: 114.4
- C3-C4-C5: 111.1
- C3-C4-C11: 109.2
- C5-C4-C11: 112.0
- C4-C5-S6: 112.5
- C5-S6-C7: 94.9
- S6-C7-C8: 118.2
- S6-C7-C10: 115.5
- C8-C7-C10: 89.1
- C7-C8-C9: 88.4
- C8-C9-C10: 89.2